Calculated forces (±0.00018 hartree/bohr), one bond to hydrogen stretched or pressed. Atoms in the order of the SMILES, hydrogens last

molecule	bond	relaxed length (bohr)	length (bohr)	force on H, away from its neighbour (hartree/bohr)	energy above the relaxed shape (hartree)
C=C[C@@H](COC)S/C=C\C#CC	C2–H15	2.047	1.802	0.1280	0.0137
C=C[C@@H](O/C=C\COC)C(N)=O	C5–H17	2.048	1.803	0.1282	0.0139
C#CCCC(=O)N(C)CC(=O)O	C3–H15	2.058	1.811	0.1244	0.0135
COC(=O)C[C@@H](Cl)c1ccncc1	C1–H14	2.053	1.888	0.0745	0.0057
C=C/C=C/C=C\C=C/SC	C10–H21	2.053	2.260	-0.0525	0.0060
CSCN(C=O)CC=O	C7–H17	2.063	1.815	0.1232	0.0134